# Electron affinities of radicals, calculated (gas phase, 298.15 K, machine-learned potential, ±0.03 eV)

radical: anion, electron affinity (eV)
C#Cc1cc(OC([CH2])=O)cc(C=C)n1: C#Cc1cc(OC([CH2-])=O)cc(C=C)n1, 2.594
[C]#Cc1cc(OC(C)=O)cc(C=C)n1: [C-]#Cc1cc(OC(C)=O)cc(C=C)n1, 3.525